Computed reaction enthalpies from bond strengths (gas phase, 298.15 K, bond dissociation enthalpies in kcal/mol, ±0.5 kcal/mol)

CCc1cccnc1OC + ClCl → COc1ncccc1Cl + CCCl; broken C-C in CCc1cccnc1OC 104.7, Cl-Cl in ClCl 57.8; formed C-Cl in COc1ncccc1Cl 96.5, C-Cl in CCCl 84.7; ΔH 162.5 - 181.2 = -18.7 kcal/mol

CC1CCC(=O)C(F)C1 + CCl → CF + CC1CCC(=O)C(Cl)C1; broken F-C in CC1CCC(=O)C(F)C1 103.0, C-Cl in CCl 83.6; formed F-C in CF 110.3, C-Cl in CC1CCC(=O)C(Cl)C1 75.0; ΔH 186.6 - 185.3 = 1.3 kcal/mol